**Calculated reaction energies (isolated molecules, 298.15 K, ±1.7 to 4 kJ/mol)**

reaction	type	reaction enthalpy (kJ/mol)
CC(=O)OCNS(=O)(=O)c1cccc(CO)c1 = CC(=O)OCNS(=O)(=O)c1cccc(C=O)c1 + hydrogen, [H][H]	loss of hydrogen from the alcohol	68.5
CC(=O)OCNS(=O)(=O)c1cccc(CO)c1 + chlorine, ClCl = CC(=O)OCNS(=O)(=O)c1cc(CO)ccc1Cl + hydrogen chloride, Cl	chlorination of the aromatic ring	-103.7
C=CC=NNC(C)=O + hydrogen bromide, Br = CC(=O)NN=CC(C)Br	addition of hydrogen bromide to the C=C bond	-60.6
C=CC=NNC(C)=O + methane, C = propene, C=CC + C=NNC(C)=O	exchange of groups with methane	43.6
NCCC(Cl)C(F)F + chlorine, ClCl = NCCC(Cl)(Cl)C(F)F + hydrogen chloride, Cl	chlorination of a saturated carbon	-102.7
NCCC(Cl)C(F)F + water, O = NCCC(O)C(F)F + hydrogen chloride, Cl	exchange of chlorine for hydroxyl	18.4
CCCOC(=O)CC1CC1 + hydrogen, [H][H] = CCCOC(=O)CC(C)C	opening of the three-membered ring with hydrogen	-160.9
CCCOC(=O)CC1CC1 + methane, C = ethane, CC + CCOC(=O)CC1CC1	exchange of groups with methane	10.8
NC=CCCl + hydrogen, [H][H] = NCCCCl	hydrogenation of the C=C bond	-98.4
NC=CCCl + hydrogen chloride, Cl = NCC(Cl)CCl	addition of hydrogen chloride to the C=C bond	-43.8
NC(=O)CC=Cc1cccc(C2CC2)c1 + chlorine, ClCl = NC(=O)CC=Cc1cccc(C2CC2)c1Cl + hydrogen chloride, Cl	chlorination of the aromatic ring	-121.3
NC(=O)CC=Cc1cccc(C2CC2)c1 + 1,3-butadiene, C=CC=C = NC(=O)CC1CC=CCC1c1cccc(C2CC2)c1	Diels-Alder reaction with 1,3-butadiene	-163.1